## Electron affinities of radicals, calculated (isolated molecules, 298.15 K, machine-learned potential, ±2 kJ/mol)

{"radical": "CC(C)C1CC[C](C(=O)O)CC1", "anion": "CC(C)C1CC[C-](C(=O)O)CC1", "electron_affinity_kj_per_mol": 153}
{"radical": "CC(C)C1CCC(C([O])=O)CC1", "anion": "CC(C)C1CCC(C(=O)[O-])CC1", "electron_affinity_kj_per_mol": 331}
{"radical": "CC(C[S])CC=O", "anion": "CC(C[S-])CC=O", "electron_affinity_kj_per_mol": 226}
{"radical": "CC([CH]C=O)CS", "anion": "CC([CH-]C=O)CS", "electron_affinity_kj_per_mol": 203}
{"radical": "[C]#CCOC(=O)NCC(=O)OC", "anion": "[C-]#CCOC(=O)NCC(=O)OC", "electron_affinity_kj_per_mol": 344}
{"radical": "C#CCOC(=O)[N]CC(=O)OC", "anion": "C#CCOC(=O)[N-]CC(=O)OC", "electron_affinity_kj_per_mol": 297}
{"radical": "C#CCOC(=O)N[CH]C(=O)OC", "anion": "C#CCOC(=O)N[CH-]C(=O)OC", "electron_affinity_kj_per_mol": 161}
{"radical": "O=C[CH]NCc1ccccc1", "anion": "O=C[CH-]NCc1ccccc1", "electron_affinity_kj_per_mol": 124}
{"radical": "O=CC[N]Cc1ccccc1", "anion": "O=CC[N-]Cc1ccccc1", "electron_affinity_kj_per_mol": 154}
{"radical": "C=CCC=CC(=O)[CH]Br", "anion": "C=CCC=CC(=O)[CH-]Br", "electron_affinity_kj_per_mol": 209}
{"radical": "[NH]NC1CCNCO1", "anion": "[NH-]NC1CCNCO1", "electron_affinity_kj_per_mol": 25}
{"radical": "NNC1CC[N]CO1", "anion": "NNC1CC[N-]CO1", "electron_affinity_kj_per_mol": 142}
{"radical": "[NH]CCC=NCO", "anion": "[NH-]CCC=NCO", "electron_affinity_kj_per_mol": 106}
{"radical": "NCCC=NC[O]", "anion": "NCCC=NC[O-]", "electron_affinity_kj_per_mol": 224}
{"radical": "CCC1CCC[C](C#N)C1", "anion": "CCC1CCC[C-](C#N)C1", "electron_affinity_kj_per_mol": 124}